## Calculated conformers (isolated molecules, atoms numbered as in the SMILES, hydrogens last, ±0.004 eV)

### O=C(Cl)CCC(=O)C1CC1

conformer: shape | ΔE (eV)
1: O1-C2-C4-C5 9°; C2-C4-C5-C6 69°; C4-C5-C6-O7 8°; C5-C6-C8-C9 -150° | 0.000
2: O1-C2-C4-C5 2°; C2-C4-C5-C6 -178°; C4-C5-C6-O7 2°; C5-C6-C8-C9 -146° | 0.026
3: O1-C2-C4-C5 144°; C2-C4-C5-C6 -57°; C4-C5-C6-O7 2°; C5-C6-C8-C9 148° | 0.049

### O=C(Cl)CCC(=O)Oc1ccccc1

1: O1-C2-C4-C5 -4°; C2-C4-C5-C6 -66°; C4-C5-C6-O7 -18°; C5-C6-O8-C9 -178°; C6-O8-C9-C10 67° | 0.000
2: O1-C2-C4-C5 4°; C2-C4-C5-C6 67°; C4-C5-C6-O7 16°; C5-C6-O8-C9 180°; C6-O8-C9-C10 112° | 0.001
3: O1-C2-C4-C5 0°; C2-C4-C5-C6 -58°; C4-C5-C6-O7 153°; C5-C6-O8-C9 176°; C6-O8-C9-C10 -70° | 0.044
4: O1-C2-C4-C5 -3°; C2-C4-C5-C6 176°; C4-C5-C6-O7 -8°; C5-C6-O8-C9 177°; C6-O8-C9-C10 100° | 0.049
5: O1-C2-C4-C5 144°; C2-C4-C5-C6 -58°; C4-C5-C6-O7 2°; C5-C6-O8-C9 -180°; C6-O8-C9-C10 -113° | 0.065